Computed positions (Å), relaxed molecules. Atoms in the order of the SMILES, hydrogens last

# C#CCC[C@@](N)(O)CCl

Triple bond: C1#C2

atom x y z
C1 -0.681 -2.776 1.437
C2 -0.240 -1.660 1.558
C3 0.318 -0.315 1.691
C4 1.093 0.156 0.458
C5 0.241 0.723 -0.677
N6 -0.498 1.864 -0.194
O7 1.191 1.042 -1.687
C8 -0.739 -0.318 -1.202
Cl9 -1.604 0.307 -2.645
H10 -1.073 -3.758 1.337
H11 -0.481 0.395 1.907
H12 0.988 -0.312 2.551
H13 1.708 -0.649 0.060
H14 1.771 0.960 0.750
H15 0.149 2.612 0.022
H16 -1.133 2.204 -0.906
H17 0.701 1.297 -2.474
H18 -1.496 -0.564 -0.467
H19 -0.210 -1.211 -1.517

# CC(=O)OC(O)(O)CCO

Double bond: C2=O3

atom x y z
C1 2.647 1.843 0.931
C2 1.203 1.465 0.854
O3 0.289 2.124 1.310
O4 1.023 0.308 0.215
C5 -0.356 -0.157 0.089
O6 -1.079 0.770 -0.647
O7 -0.880 -0.387 1.343
C8 -0.283 -1.459 -0.668
C9 -1.656 -2.029 -0.994
O10 -2.300 -1.349 -2.054
H11 3.199 1.062 1.449
H12 3.054 1.924 -0.075
H13 2.748 2.787 1.455
H14 -1.103 1.590 -0.138
H15 -0.927 0.460 1.802
H16 0.274 -1.290 -1.588
H17 0.274 -2.156 -0.043
H18 -1.541 -3.059 -1.324
H19 -2.275 -2.032 -0.093
H20 -2.309 -0.416 -1.824

# CC[C@@H]([SiH3])CC=O

Double bond: C6=O7

C3 [C@@H]: H13, Si4, C5 clockwise seen from C2

atom x y z
C1 -2.280 0.006 0.364
C2 -0.989 -0.577 -0.195
C3 0.248 0.285 0.094
Si4 0.744 0.291 1.906
C5 1.434 -0.180 -0.750
C6 1.328 0.176 -2.211
O7 0.473 0.884 -2.683
H8 -3.132 -0.619 0.105
H9 -2.457 1.000 -0.048
H10 -2.249 0.095 1.450
H11 -1.092 -0.685 -1.276
H12 -0.831 -1.583 0.206
H13 0.021 1.315 -0.197
H14 1.958 1.120 2.070
H15 -0.312 0.822 2.789
H16 1.061 -1.092 2.326
H17 1.569 -1.264 -0.681
H18 2.385 0.250 -0.412
H19 2.121 -0.245 -2.856

# CP(C)/C=C/C=C\C=C\Br

Double bonds: C4=C5, C6=C7, C8=C9

C4=C5 E: P2 and C6 on opposite sides
C6=C7 Z: C5 and C8 on the same side
C8=C9 E: C7 and Br10 on opposite sides

atom x y z
C1 2.220 -2.777 0.044
P2 1.132 -1.804 -1.075
C3 -0.022 -3.152 -1.566
C4 0.096 -0.989 0.169
C5 -0.139 0.334 0.147
C6 -0.971 1.009 1.123
C7 -1.256 2.329 1.149
C8 -0.779 3.316 0.202
C9 -1.120 4.604 0.314
Br10 -0.529 5.918 -0.889
H11 2.915 -2.109 0.549
H12 1.649 -3.330 0.791
H13 2.799 -3.485 -0.551
H14 -0.847 -2.732 -2.139
H15 -0.421 -3.683 -0.701
H16 0.509 -3.861 -2.203
H17 -0.359 -1.591 0.955
H18 0.317 0.924 -0.640
H19 -1.400 0.383 1.896
H20 -1.898 2.696 1.940
H21 -0.135 3.010 -0.611
H22 -1.758 4.990 1.095